Bond lengths and angles (computed, isolated molecules, atoms numbered as in the SMILES, hydrogens last)

O=C1C[C@@H](CO)CN1Cc1ccccc1

bond: length (Å)
O1=C2: 1.218
C2-C3: 1.520
C3-C4: 1.530
C4-C5: 1.516
C5-O6: 1.420
C4-C7: 1.535
C7-N8: 1.451
N8-C9: 1.446
C9-C10: 1.508
C10:C11: 1.397
C11:C12: 1.389
C12:C13: 1.394
C13:C14: 1.389
C14:C15: 1.393
N8-C2: 1.359
C15:C10: 1.391

angle: value (degrees)
O1-C2-C3: 127.1
O1-C2-N8: 125.8
C3-C2-N8: 107.1
C2-C3-C4: 104.0
C3-C4-C5: 110.1
C3-C4-C7: 103.4
C5-C4-C7: 110.3
C4-C5-O6: 108.1
C4-C7-N8: 103.3
C7-N8-C9: 122.7
C7-N8-C2: 114.3
C9-N8-C2: 122.7
N8-C9-C10: 111.2
C9-C10-C11: 119.5

O=C1C[C@@H](CO)CN1Cl

bond: length (Å)
O1=C2: 1.205
C2-C3: 1.519
C3-C4: 1.532
C4-C5: 1.516
C5-O6: 1.419
C4-C7: 1.534
C7-N8: 1.455
N8-Cl9: 1.684
N8-C2: 1.378

angle: value (degrees)
O1-C2-C3: 128.2
O1-C2-N8: 126.3
C3-C2-N8: 105.6
C2-C3-C4: 105.5
C3-C4-C5: 110.7
C3-C4-C7: 103.7
C5-C4-C7: 111.1
C4-C5-O6: 107.8
C4-C7-N8: 101.3
C7-N8-Cl9: 119.7
C7-N8-C2: 114.3
Cl9-N8-C2: 119.9

O=C1C[C@@H](CO)CN1S

bond: length (Å)
O1=C2: 1.216
C2-C3: 1.517
C3-C4: 1.530
C4-C5: 1.515
C5-O6: 1.419
C4-C7: 1.536
C7-N8: 1.455
N8-S9: 1.708
N8-C2: 1.362

angle: value (degrees)
O1-C2-C3: 127.8
O1-C2-N8: 125.1
C3-C2-N8: 107.1
C2-C3-C4: 104.8
C3-C4-C5: 110.7
C3-C4-C7: 103.6
C5-C4-C7: 111.1
C4-C5-O6: 107.8
C4-C7-N8: 102.2
C7-N8-S9: 121.8
C7-N8-C2: 113.9
S9-N8-C2: 121.2

O=C1C[C@@H](CO)CN1c1ccccc1

bond: length (Å)
O1=C2: 1.213
C2-C3: 1.517
C3-C4: 1.524
C4-C5: 1.516
C5-O6: 1.419
C4-C7: 1.530
C7-N8: 1.460
N8-C9: 1.409
C9:C10: 1.398
C10:C11: 1.390
C11:C12: 1.388
C12:C13: 1.391
C13:C14: 1.389
N8-C2: 1.378
C14:C9: 1.400

angle: value (degrees)
O1-C2-C3: 125.5
O1-C2-N8: 126.9
C3-C2-N8: 107.5
C2-C3-C4: 104.6
C3-C4-C5: 110.6
C3-C4-C7: 103.0
C5-C4-C7: 111.0
C4-C5-O6: 107.9
C4-C7-N8: 103.9
C7-N8-C9: 121.1
C7-N8-C2: 112.3
C9-N8-C2: 126.0
N8-C9-C10: 119.0
N8-C9-C14: 121.7

O=C1C[C@@H](Cc2ccccc2)CN1F

bond: length (Å)
O1=C2: 1.200
C2-C3: 1.517
C3-C4: 1.534
C4-C5: 1.525
C5-C6: 1.505
C6:C7: 1.396
C7:C8: 1.389
C8:C9: 1.392
C9:C10: 1.389
C10:C11: 1.392
C4-C12: 1.534
C12-N13: 1.452
N13-F14: 1.385
N13-C2: 1.398
C11:C6: 1.393

angle: value (degrees)
O1-C2-C3: 129.1
O1-C2-N13: 125.9
C3-C2-N13: 105.0
C2-C3-C4: 105.2
C3-C4-C5: 114.2
C3-C4-C12: 103.2
C5-C4-C12: 113.2
C4-C5-C6: 112.1
C5-C6-C7: 120.2
C5-C6-C11: 121.1
C7-C6-C11: 118.6
C6-C7-C8: 120.8
C7-C8-C9: 120.1
C8-C9-C10: 119.6

O=C1C[C@@H](Cc2ccccc2)CN1O

bond: length (Å)
O1=C2: 1.219
C2-C3: 1.510
C3-C4: 1.537
C4-C5: 1.525
C5-C6: 1.505
C6:C7: 1.396
C7:C8: 1.389
C8:C9: 1.392
C9:C10: 1.390
C10:C11: 1.392
C4-C12: 1.538
C12-N13: 1.443
N13-O14: 1.389
N13-C2: 1.356
C11:C6: 1.394

angle: value (degrees)
O1-C2-C3: 130.3
O1-C2-N13: 122.8
C3-C2-N13: 106.8
C2-C3-C4: 104.3
C3-C4-C5: 114.1
C3-C4-C12: 103.9
C5-C4-C12: 113.2
C4-C5-C6: 112.0
C5-C6-C7: 120.3
C5-C6-C11: 121.0
C7-C6-C11: 118.6
C6-C7-C8: 120.8
C7-C8-C9: 120.1
C8-C9-C10: 119.6